**Computed conformers (gas phase, atoms numbered as in the SMILES, hydrogens last, ±0.4 kJ/mol)**

C[Si](C)(C)[C@@H]1Cc2cnccc2[C@@H](F)C1

{"conformer": "1", "shape": "C1-Si2-C5-C6 66°", "energy_above_the_lowest_kj_per_mol": 0.0}
{"conformer": "2", "shape": "C1-Si2-C5-C6 -74°", "energy_above_the_lowest_kj_per_mol": 4.5}
{"conformer": "3", "shape": "C1-Si2-C5-C6 -49°", "energy_above_the_lowest_kj_per_mol": 10.6}

C[Si](C)(C)[C@@H]1Cc2cnccc2[C@H](F)C1

{"conformer": "1", "shape": "C1-Si2-C5-C6 -54°", "energy_above_the_lowest_kj_per_mol": 0.0}
{"conformer": "2", "shape": "C1-Si2-C5-C6 -57°", "energy_above_the_lowest_kj_per_mol": 11.4}

C=CC[C@@H](CC=O)c1ccc(C)cc1

{"conformer": "1", "shape": "C1-C2-C3-C4 -118°; C2-C3-C4-C5 67°; C3-C4-C5-C6 -162°; C4-C5-C6-O7 13°; C3-C4-C8-C9 129°", "energy_above_the_lowest_kj_per_mol": 0.0}
{"conformer": "2", "shape": "C1-C2-C3-C4 114°; C2-C3-C4-C5 -63°; C3-C4-C5-C6 -72°; C4-C5-C6-O7 -4°; C3-C4-C8-C9 86°", "energy_above_the_lowest_kj_per_mol": 0.3}
{"conformer": "3", "shape": "C1-C2-C3-C4 -116°; C2-C3-C4-C5 175°; C3-C4-C5-C6 -71°; C4-C5-C6-O7 -6°; C3-C4-C8-C9 117°", "energy_above_the_lowest_kj_per_mol": 0.3}
{"conformer": "4", "shape": "C1-C2-C3-C4 116°; C2-C3-C4-C5 172°; C3-C4-C5-C6 -72°; C4-C5-C6-O7 -6°; C3-C4-C8-C9 -62°", "energy_above_the_lowest_kj_per_mol": 0.8}
{"conformer": "5", "shape": "C1-C2-C3-C4 -118°; C2-C3-C4-C5 175°; C3-C4-C5-C6 -179°; C4-C5-C6-O7 -138°; C3-C4-C8-C9 -67°", "energy_above_the_lowest_kj_per_mol": 2.8}

C=C/C=C/S[C@@H](C=C)CC=C

{"conformer": "1", "shape": "C1-C2-C3-C4 -179°; C3-C4-S5-C6 150°; C4-S5-C6-C7 63°; S5-C6-C7-C8 -113°; S5-C6-C9-C10 175°", "energy_above_the_lowest_kj_per_mol": 0.0}
{"conformer": "2", "shape": "C1-C2-C3-C4 180°; C3-C4-S5-C6 -146°; C4-S5-C6-C7 -64°; S5-C6-C7-C8 117°; S5-C6-C9-C10 62°", "energy_above_the_lowest_kj_per_mol": 0.4}
{"conformer": "3", "shape": "C1-C2-C3-C4 -179°; C3-C4-S5-C6 153°; C4-S5-C6-C7 67°; S5-C6-C7-C8 -116°; S5-C6-C9-C10 -60°", "energy_above_the_lowest_kj_per_mol": 2.9}
{"conformer": "4", "shape": "C1-C2-C3-C4 -179°; C3-C4-S5-C6 147°; C4-S5-C6-C7 162°; S5-C6-C7-C8 110°; S5-C6-C9-C10 169°", "energy_above_the_lowest_kj_per_mol": 5.7}
{"conformer": "5", "shape": "C1-C2-C3-C4 -180°; C3-C4-S5-C6 -156°; C4-S5-C6-C7 63°; S5-C6-C7-C8 -115°; S5-C6-C9-C10 73°", "energy_above_the_lowest_kj_per_mol": 6.9}

C#C[C@@H](Oc1cccnn1)[C@@]1(OCC)CCC[C@@H](S)C1

{"conformer": "1", "shape": "C2-C3-O4-C5 -76°; C3-O4-C5-C6 178°; C2-C3-C11-O12 -56°; C3-C11-O12-C13 161°; C11-O12-C13-C14 169°; C3 on C11 axial; O12 on C11 equatorial; S19 on C18 axial", "energy_above_the_lowest_kj_per_mol": 0.0}
{"conformer": "2", "shape": "C2-C3-O4-C5 -97°; C3-O4-C5-C6 179°; C2-C3-C11-O12 -180°; C3-C11-O12-C13 -59°; C11-O12-C13-C14 -170°", "energy_above_the_lowest_kj_per_mol": 0.0}
{"conformer": "3", "shape": "C2-C3-O4-C5 -127°; C3-O4-C5-C6 177°; C2-C3-C11-O12 68°; C3-C11-O12-C13 65°; C11-O12-C13-C14 169°; C3 on C11 axial; O12 on C11 equatorial; S19 on C18 axial", "energy_above_the_lowest_kj_per_mol": 6.8}
{"conformer": "4", "shape": "C2-C3-O4-C5 -80°; C3-O4-C5-C6 176°; C2-C3-C11-O12 -45°; C3-C11-O12-C13 -53°; C11-O12-C13-C14 -173°", "energy_above_the_lowest_kj_per_mol": 8.8}
{"conformer": "5", "shape": "C2-C3-O4-C5 -123°; C3-O4-C5-C6 176°; C2-C3-C11-O12 61°; C3-C11-O12-C13 42°; C11-O12-C13-C14 64°", "energy_above_the_lowest_kj_per_mol": 14.8}

C#C[C@@H](Oc1cccnn1)[C@@]1(OCC)CCC[C@H](S)C1

{"conformer": "1", "shape": "C2-C3-O4-C5 -83°; C3-O4-C5-C6 176°; C2-C3-C11-O12 -175°; C3-C11-O12-C13 -54°; C11-O12-C13-C14 -177°; C3 on C11 equatorial; O12 on C11 axial; S19 on C18 axial", "energy_above_the_lowest_kj_per_mol": 0.0}
{"conformer": "2", "shape": "C2-C3-O4-C5 -82°; C3-O4-C5-C6 178°; C2-C3-C11-O12 177°; C3-C11-O12-C13 -67°; C11-O12-C13-C14 120°", "energy_above_the_lowest_kj_per_mol": 21.3}
{"conformer": "3", "shape": "C2-C3-O4-C5 48°; C3-O4-C5-C6 -176°; C2-C3-C11-O12 -171°; C3-C11-O12-C13 -56°; C11-O12-C13-C14 -180°; C3 on C11 equatorial; O12 on C11 axial; S19 on C18 axial", "energy_above_the_lowest_kj_per_mol": 23.8}
{"conformer": "4", "shape": "C2-C3-O4-C5 -81°; C3-O4-C5-C6 177°; C2-C3-C11-O12 -79°; C3-C11-O12-C13 51°; C11-O12-C13-C14 172°", "energy_above_the_lowest_kj_per_mol": 25.8}